Isomers of C10H14O3 (calculated, gas phase, 298.15 K, ±0.2 kcal/mol)

isomer,enthalpy above the lowest of these (kcal/mol)
CC(=O)C[C@@H]1C[C@@H]1/C=C\OC(C)=O,0.0
CC(=O)C[C@@H]1C[C@H]1/C=C\OC(C)=O,0.9
CC(=O)C[C@@H]1C[C@@H]1/C=C/OC(C)=O,1.9
CC(=O)C[C@@H]1C[C@H]1/C=C/OC(C)=O,2.2